**Bond strengths (calculated, gas phase, 298.15 K, ±0.02 eV)**

**CC(=O)C(C)CCC(C)(C)C**

bond: radicals formed; bond dissociation enthalpy (eV)
C-H: [CH2]C(C)(C)CCC(C)C(C)=O + [H] (hydrogen atom); 4.418
C-H: [CH2]C(CCC(C)(C)C)C(C)=O + [H] (hydrogen atom); 4.391
C-H: CC(=O)C(C)C[CH]C(C)(C)C + [H] (hydrogen atom); 4.319
C-H: CC(=O)C(C)[CH]CC(C)(C)C + [H] (hydrogen atom); 4.241
C-H: [CH2]C(=O)C(C)CCC(C)(C)C + [H] (hydrogen atom); 4.168
C-C: [CH2]C(C)C(C)=O + [CH2]C(C)(C)C; 3.898
C-H: C[C](CCC(C)(C)C)C(C)=O + [H] (hydrogen atom); 3.829
C-C: C[C](C)CCC(C)C(C)=O + [CH3] (methyl radical); 3.760
C-C: [CH2]CC(C)C(C)=O + C[C](C)C (tert-butyl radical); 3.736
C-C: [CH3] (methyl radical) + CC([C]=O)CCC(C)(C)C; 3.653
C-C: C[C]=O (acetyl radical) + C[CH]CCC(C)(C)C; 3.560
C-C: CC(=O)[CH]CCC(C)(C)C + [CH3] (methyl radical); 3.494
C-C: C[CH]C(C)=O + [CH2]CC(C)(C)C; 3.432

**CC(=O)C(C)CCC(C)C**

C-H: [CH2]C(C)CCC(C)C(C)=O + [H] (hydrogen atom); 4.401
C-H: [CH2]C(CCC(C)C)C(C)=O + [H] (hydrogen atom); 4.389
C-H: CC(=O)C(C)C[CH]C(C)C + [H] (hydrogen atom); 4.302
C-H: CC(=O)C(C)[CH]CC(C)C + [H] (hydrogen atom); 4.263
C-H: C[C](C)CCC(C)C(C)=O + [H] (hydrogen atom); 4.184
C-H: [CH2]C(=O)C(C)CCC(C)C + [H] (hydrogen atom); 4.168
C-C: [CH2]C(C)C(C)=O + [CH2]C(C)C; 3.891
C-H: C[C](CCC(C)C)C(C)=O + [H] (hydrogen atom); 3.839
C-C: C[CH]CCC(C)C(C)=O + [CH3] (methyl radical); 3.805
C-C: [CH2]CC(C)C(C)=O + C[CH]C (isopropyl radical); 3.790
C-C: [CH3] (methyl radical) + CC(C)CCC(C)[C]=O; 3.652
C-C: C[C]=O (acetyl radical) + C[CH]CCC(C)C; 3.550
C-C: CC(=O)[CH]CCC(C)C + [CH3] (methyl radical); 3.493
C-C: C[CH]C(C)=O + [CH2]CC(C)C; 3.446

**CC(=O)C(C)CCC(F)(F)F**

C-F: CC(=O)C(C)CC[C](F)F + [F] (fluorine atom); 5.532
C-C: [CH2]CC(C)C(C)=O + F[C](F)F; 4.429
C-H: CC(=O)C(C)C[CH]C(F)(F)F + [H] (hydrogen atom); 4.405
C-H: [CH2]C(CCC(F)(F)F)C(C)=O + [H] (hydrogen atom); 4.396
C-H: CC(=O)C(C)[CH]CC(F)(F)F + [H] (hydrogen atom); 4.327
C-H: [CH2]C(=O)C(C)CCC(F)(F)F + [H] (hydrogen atom); 4.178
C-C: [CH2]C(C)C(C)=O + [CH2]C(F)(F)F; 4.084
C-H: C[C](CCC(F)(F)F)C(C)=O + [H] (hydrogen atom); 3.852
C-C: [CH3] (methyl radical) + CC([C]=O)CCC(F)(F)F; 3.687
C-C: C[C]=O (acetyl radical) + C[CH]CCC(F)(F)F; 3.558
C-C: CC(=O)[CH]CCC(F)(F)F + [CH3] (methyl radical); 3.537
C-C: C[CH]C(C)=O + [CH2]CC(F)(F)F; 3.505

**CC(=O)C(C)CCC(N)=O**

N-H: CC(=O)C(C)CCC([NH])=O + [H] (hydrogen atom); 4.888
C-H: [CH2]C(CCC(N)=O)C(C)=O + [H] (hydrogen atom); 4.423
C-N: CC(=O)C(C)CC[C]=O + [NH2] (amino radical); 4.325
C-H: CC(=O)C(C)[CH]CC(N)=O + [H] (hydrogen atom); 4.277
C-H: [CH2]C(=O)C(C)CCC(N)=O + [H] (hydrogen atom); 4.165
C-H: CC(=O)C(C)C[CH]C(N)=O + [H] (hydrogen atom); 4.140
C-C: [CH2]CC(C)C(C)=O + N[C]=O; 3.879
C-C: [CH2]C(C)C(C)=O + [CH2]C(N)=O; 3.863
C-H: C[C](CCC(N)=O)C(C)=O + [H] (hydrogen atom); 3.831
C-C: [CH3] (methyl radical) + CC([C]=O)CCC(N)=O; 3.673
C-C: C[C]=O (acetyl radical) + C[CH]CCC(N)=O; 3.644
C-C: C[CH]C(C)=O + [CH2]CC(N)=O; 3.547
C-C: CC(=O)[CH]CCC(N)=O + [CH3] (methyl radical); 3.508

**CC(=O)C(C)CCCO**

O-H: CC(=O)C(C)CCC[O] + [H] (hydrogen atom); 4.595
C-H: [CH2]C(CCCO)C(C)=O + [H] (hydrogen atom); 4.455
C-H: CC(=O)C(C)[CH]CCO + [H] (hydrogen atom); 4.295
C-H: CC(=O)C(C)C[CH]CO + [H] (hydrogen atom); 4.288
C-H: [CH2]C(=O)C(C)CCCO + [H] (hydrogen atom); 4.169
C-O: [CH2]CCC(C)C(C)=O + [OH] (hydroxyl radical); 4.163
C-H: CC(=O)C(C)CC[CH]O + [H] (hydrogen atom); 4.143
C-C: [CH2]C(C)C(C)=O + [CH2]CO; 3.999
C-C: [CH2]CC(C)C(C)=O + [CH2]O; 3.839
C-H: C[C](CCCO)C(C)=O + [H] (hydrogen atom); 3.765
C-C: [CH3] (methyl radical) + CC([C]=O)CCCO; 3.713
C-C: C[C]=O (acetyl radical) + C[CH]CCCO; 3.638
C-C: C[CH]C(C)=O + [CH2]CCO; 3.544
C-C: CC(=O)[CH]CCCO + [CH3] (methyl radical); 3.427

**CC(=O)C(C)CCF**

C-F: [CH2]CC(C)C(C)=O + [F] (fluorine atom); 4.941
C-H: [CH2]C(CCF)C(C)=O + [H] (hydrogen atom); 4.394
C-H: CC(=O)C(C)[CH]CF + [H] (hydrogen atom); 4.351
C-H: CC(=O)C(C)C[CH]F + [H] (hydrogen atom); 4.327
C-H: [CH2]C(=O)C(C)CCF + [H] (hydrogen atom); 4.167
C-C: [CH2]C(C)C(C)=O + [CH2]F; 4.053
C-H: C[C](CCF)C(C)=O + [H] (hydrogen atom); 3.843
C-C: [CH3] (methyl radical) + CC([C]=O)CCF; 3.676
C-C: C[C]=O (acetyl radical) + C[CH]CCF; 3.578
C-C: CC(=O)[CH]CCF + [CH3] (methyl radical); 3.531
C-C: C[CH]C(C)=O + [CH2]CF; 3.525